## Computed effects of one substituent (gas phase, 298.15 K, ±0.5 kcal/mol)

### Bond dissociation enthalpy

| substituent | molecule | product | bond dissociation enthalpy (kcal/mol) |
| --- | --- | --- | --- |
| hydroperoxy | C=CCCCCOO | [CH2]CC=C + [CH2]COO | 89.8 |
| vinyl | C=CCCCCC=C | [CH2]CC=C + [CH2]CC=C | 89.4 |
| H | C=CCCCC | [CH2]CC=C + [CH2]C | 88.7 |
| nitroamino | C=CCCCCN[N+](=O)[O-] | [CH2]CC=C + [CH2]CN[N+](=O)[O-] | 90.4 |
| acetyl | C=CCCCCC(C)=O | [CH2]CC=C + [CH2]CC(C)=O | 89.4 |
| aminomethyl | C=CCCCCCN | [CH2]CC=C + [CH2]CCN | 88.9 |
| formyl | C=CCCCCC=O | [CH2]CC=C + [CH2]CC=O | 89.2 |
| phosphonooxy | C=CCCCCOP(=O)(O)O | [CH2]CC=C + [CH2]COP(=O)(O)O | 90.9 |
| acetamido | C=CCCCCNC(C)=O | [CH2]CC=C + [CH2]CNC(C)=O | 90.0 |
| methyl | C=CCCCCC | [CH2]CC=C + [CH2]CC | 89.1 |
| chloro | C=CCCCCCl | [CH2]CC=C + [CH2]CCl | 89.4 |
| cyano | C=CCCCCC#N | [CH2]CC=C + [CH2]CC#N | 91.2 |

| substituent | molecule | product | bond dissociation enthalpy (kcal/mol) |
| --- | --- | --- | --- |
| mercapto | NCCOC(=O)C(N)S | NCCOC(=O)[CH]S + [NH2] | 72.5 |
| amino | NCCOC(=O)C(N)N | N[CH]C(=O)OCCN + [NH2] | 69.6 |
| H | NCCOC(=O)CN | [CH2]C(=O)OCCN + [NH2] | 82.5 |
| methyl | CC(N)C(=O)OCCN | C[CH]C(=O)OCCN + [NH2] | 79.6 |
| methylthio | CSC(N)C(=O)OCCN | CS[CH]C(=O)OCCN + [NH2] | 74.0 |
| methoxycarbonyl | COC(=O)C(N)C(=O)OCCN | COC(=O)[CH]C(=O)OCCN + [NH2] | 81.2 |
| phenyl | NCCOC(=O)C(N)c1ccccc1 | NCCOC(=O)[CH]c1ccccc1 + [NH2] | 71.0 |
| hydroxy | NCCOC(=O)C(N)O | NCCOC(=O)[CH]O + [NH2] | 76.0 |
| carboxy | NCCOC(=O)C(N)C(=O)O | NCCOC(=O)[CH]C(=O)O + [NH2] | 81.2 |
| aminomethyl | NCCOC(=O)C(N)CN | NC[CH]C(=O)OCCN + [NH2] | 82.4 |
| acetamido | CC(=O)NC(N)C(=O)OCCN | CC(=O)N[CH]C(=O)OCCN + [NH2] | 72.3 |
| carbamoyl | NCCOC(=O)C(N)C(N)=O | NCCOC(=O)[CH]C(N)=O + [NH2] | 81.7 |

### Proton affinity

| substituent | molecule | product | proton affinity (kcal/mol) |
| --- | --- | --- | --- |
| methylthio | CSC1CCCCC1=O | CSC1CCCCC1=[OH+] | 207.2 |
| phenyl | O=C1CCCCC1c1ccccc1 | [OH+]=C1CCCCC1c1ccccc1 | 209.7 |
| isopropyl | CC(C)C1CCCCC1=O | CC(C)C1CCCCC1=[OH+] | 204.4 |
| cyano | N#CC1CCCCC1=O | N#CC1CCCCC1=[OH+] | 191.6 |
| hydroxy | O=C1CCCCC1O | OC1CCCCC1=[OH+] | 202.5 |
| ethynyl | C#CC1CCCCC1=O | C#CC1CCCCC1=[OH+] | 203.9 |
| methoxy | COC1CCCCC1=O | COC1CCCCC1=[OH+] | 208.4 |
| trifluoromethyl | O=C1CCCCC1C(F)(F)F | [OH+]=C1CCCCC1C(F)(F)F | 194.0 |
| mercapto | O=C1CCCCC1S | [OH+]=C1CCCCC1S | 204.0 |
| benzyl | O=C1CCCCC1Cc1ccccc1 | [OH+]=C1CCCCC1Cc1ccccc1 | 206.8 |
| formyl | O=CC1CCCCC1=O | O=CC1CCCCC1=[OH+] | 206.4 |
| bromo | O=C1CCCCC1Br | [OH+]=C1CCCCC1Br | 199.1 |